Bond lengths and angles of C[C@H](C[C@H]1CCC[C@H](C(C)(C)C)C1)O[C@]1(S)S[C@@H]1C(F)(F)NN (calculated, isolated molecules, atoms numbered as in the SMILES, hydrogens last)

| bond | length (Å) |
| --- | --- |
| C1-C2 | 1.511 |
| C2-C3 | 1.519 |
| C3-C4 | 1.525 |
| C4-C5 | 1.525 |
| C5-C6 | 1.537 |
| C6-C7 | 1.535 |
| C7-C8 | 1.528 |
| C8-C9 | 1.547 |
| C9-C10 | 1.530 |
| C9-C11 | 1.529 |
| C9-C12 | 1.530 |
| C8-C13 | 1.540 |
| C2-O14 | 1.455 |
| O14-C15 | 1.361 |
| C15-S16 | 1.797 |
| C15-S17 | 1.840 |
| S17-C18 | 1.819 |
| C18-C19 | 1.522 |
| C19-F20 | 1.360 |
| C19-F21 | 1.356 |
| C19-N22 | 1.421 |
| N22-N23 | 1.418 |
| C13-C4 | 1.538 |
| C18-C15 | 1.480 |
| C1-H24 | 1.089 |
| C1-H25 | 1.088 |
| C1-H26 | 1.090 |
| C2-H27 | 1.091 |
| C3-H28 | 1.096 |
| C3-H29 | 1.094 |
| C4-H30 | 1.095 |
| C5-H31 | 1.091 |
| C5-H32 | 1.094 |
| C6-H33 | 1.091 |
| C6-H34 | 1.091 |
| C7-H35 | 1.093 |
| C7-H36 | 1.089 |
| C8-H37 | 1.098 |
| C10-H38 | 1.092 |
| C10-H39 | 1.089 |
| C10-H40 | 1.091 |
| C11-H41 | 1.090 |
| C11-H42 | 1.091 |
| C11-H43 | 1.090 |
| C12-H44 | 1.089 |
| C12-H45 | 1.091 |
| C12-H46 | 1.091 |
| C13-H47 | 1.093 |
| C13-H48 | 1.093 |
| S16-H49 | 1.342 |
| C18-H50 | 1.083 |
| N22-H51 | 1.009 |
| N23-H52 | 1.014 |
| N23-H53 | 1.009 |

| angle | value (degrees) |
| --- | --- |
| C1-C2-C3 | 114.2 |
| C1-C2-O14 | 107.8 |
| C3-C2-O14 | 106.3 |
| C2-C3-C4 | 115.6 |
| C3-C4-C5 | 113.5 |
| C3-C4-C13 | 109.3 |
| C5-C4-C13 | 109.4 |
| C4-C5-C6 | 110.4 |
| C5-C6-C7 | 112.0 |
| C6-C7-C8 | 110.2 |
| C7-C8-C9 | 114.6 |
| C7-C8-C13 | 108.5 |
| C9-C8-C13 | 113.3 |
| C8-C9-C10 | 109.6 |